**Isomers (computed, gas phase, 298.15 K, machine-learned potential, ±1.1 kJ/mol)**

**C9H17NO2**

isomer: enthalpy above the lowest of these (kJ/mol)
- CC(C)[C@H]1CC[C@H]([N+](=O)[O-])CC1: 0
- CC(C)[C@H]1CC[C@@H]([N+](=O)[O-])CC1: 6

**C9H12F2O**

- C=CC[C@@H](/C=C/C(F)F)OC=C: 0
- C=CC[C@@H](/C=C\C(F)F)OC=C: 7

**C4H7NO3**

- CC(=O)O/C(C)=N\O: 34
- C/C(CC(=O)O)=N\O: 0
- CC(=O)/C(CO)=N/O: 90
- COC(=O)C/C=N\O: 60
- O=C(O)CC/C=N/O: 15

**C12H23FN2O3S**

- CSC[C@@H](C)[C@@H]1CCO[C@@](F)(N(C)/C=N\O)CCO1: 11
- CSC[C@@H](C)[C@@H]1CCO[C@@](F)(N(C)/C=N/O)CCO1: 4
- CSC[C@@H](C)[C@@H]1CCO[C@](F)(N(C)/C=N/O)CCO1: 0
- CSC[C@@H](C)[C@H]1CCO[C@@](F)(N(C)/C=N/O)CCO1: 0